# Conformers, calculated (gas phase, atoms numbered as in the SMILES, hydrogens last, ±0.004 eV)

## COC(=O)CNC(=O)[C@H](N)[N+](=O)[O-]

conformer	shape	energy above the lowest (eV)
1	C1-O2-C3-O4 0°; O2-C3-C5-N6 -180°; C3-C5-N6-C7 -175°; C5-N6-C7-O8 -1°; N6-C7-C9-N10 -27°	0.000
2	C1-O2-C3-O4 0°; O2-C3-C5-N6 173°; C3-C5-N6-C7 -80°; C5-N6-C7-O8 -16°; N6-C7-C9-N10 -39°	0.018
3	C1-O2-C3-O4 -3°; O2-C3-C5-N6 -5°; C3-C5-N6-C7 -74°; C5-N6-C7-O8 -11°; N6-C7-C9-N10 -33°	0.075
4	C1-O2-C3-O4 2°; O2-C3-C5-N6 0°; C3-C5-N6-C7 79°; C5-N6-C7-O8 8°; N6-C7-C9-N10 -22°	0.092
5	C1-O2-C3-O4 0°; O2-C3-C5-N6 -3°; C3-C5-N6-C7 -173°; C5-N6-C7-O8 0°; N6-C7-C9-N10 -25°	0.104

## CCC/N=C/CC(F)(F)F

conformer	shape	energy above the lowest (eV)
1	C1-C2-C3-N4 176°; C2-C3-N4-C5 118°; N4-C5-C6-C7 126°; C5-C6-C7-F8 -59°	0.000
2	C1-C2-C3-N4 61°; C2-C3-N4-C5 121°; N4-C5-C6-C7 123°; C5-C6-C7-F8 60°	0.009
3	C1-C2-C3-N4 64°; C2-C3-N4-C5 124°; N4-C5-C6-C7 127°; C5-C6-C7-F8 -60°	0.010
4	C1-C2-C3-N4 62°; C2-C3-N4-C5 118°; N4-C5-C6-C7 -131°; C5-C6-C7-F8 60°	0.015

## C#CCCC(=O)C(=O)CCC

conformer	shape	energy above the lowest (eV)
1	C2-C3-C4-C5 180°; C3-C4-C5-O6 -1°; C4-C5-C7-O8 0°; C5-C7-C9-C10 -179°; C7-C9-C10-C11 -180°	0.000
2	C2-C3-C4-C5 -180°; C3-C4-C5-O6 0°; C4-C5-C7-O8 1°; C5-C7-C9-C10 174°; C7-C9-C10-C11 -71°	0.005
3	C2-C3-C4-C5 70°; C3-C4-C5-O6 15°; C4-C5-C7-O8 -2°; C5-C7-C9-C10 -179°; C7-C9-C10-C11 -180°	0.021
4	C2-C3-C4-C5 180°; C3-C4-C5-O6 1°; C4-C5-C7-O8 -3°; C5-C7-C9-C10 -79°; C7-C9-C10-C11 -179°	0.022